Conformers, calculated (gas phase, atoms numbered as in the SMILES, hydrogens last, ±0.1 kcal/mol):

CCCN(C)c1cccc(C(N)=O)c1:

conformer	shape	ΔE (kcal/mol)
1	C1-C2-C3-N4 178°; C2-C3-N4-C5 79°; C3-N4-C6-C7 165°; C9-C10-C11-N12 20°; C10-C11-N12-H28 172°	0.00
2	C1-C2-C3-N4 -62°; C2-C3-N4-C5 105°; C3-N4-C6-C7 -166°; C9-C10-C11-N12 -18°; C10-C11-N12-H28 -171°	0.62
3	C1-C2-C3-N4 -62°; C2-C3-N4-C5 107°; C3-N4-C6-C7 15°; C9-C10-C11-N12 20°; C10-C11-N12-H28 171°	0.74
4	C1-C2-C3-N4 -180°; C2-C3-N4-C5 101°; C3-N4-C6-C7 21°; C9-C10-C11-N12 19°; C10-C11-N12-H28 171°	0.85
5	C1-C2-C3-N4 -178°; C2-C3-N4-C5 -79°; C3-N4-C6-C7 -162°; C9-C10-C11-N12 -157°; C10-C11-N12-H28 24°	1.04

c1nc2n[nH]nc2nc1OCCCc1nnno1:

conformer	shape	ΔE (kcal/mol)
1	N8-C9-O10-C11 -4°; C9-O10-C11-C12 -174°; O10-C11-C12-C13 68°; C11-C12-C13-C14 -63°; C12-C13-C14-N15 118°	0.00
2	N8-C9-O10-C11 1°; C9-O10-C11-C12 -179°; O10-C11-C12-C13 63°; C11-C12-C13-C14 -179°; C12-C13-C14-N15 3°	0.56
3	N8-C9-O10-C11 2°; C9-O10-C11-C12 175°; O10-C11-C12-C13 -61°; C11-C12-C13-C14 -62°; C12-C13-C14-N15 110°	0.61
4	N8-C9-O10-C11 0°; C9-O10-C11-C12 81°; O10-C11-C12-C13 59°; C11-C12-C13-C14 66°; C12-C13-C14-N15 -103°	1.02
5	N8-C9-O10-C11 0°; C9-O10-C11-C12 79°; O10-C11-C12-C13 -161°; C11-C12-C13-C14 69°; C12-C13-C14-N15 -102°	1.25

CC(=O)C/C(O)=C/C(=O)CN:

conformer	shape	ΔE (kcal/mol)
1	C1-C2-C4-C5 -80°; C2-C4-C5-O6 79°; C4-C5-O6-H17 -178°; C5-C7-C8-O9 0°; C7-C8-C10-N11 179°; hydrogen bond O6-H···O9 1.65 Å	0.00
2	C1-C2-C4-C5 75°; C2-C4-C5-O6 -84°; C4-C5-O6-H17 178°; C5-C7-C8-O9 -1°; C7-C8-C10-N11 -180°; hydrogen bond O6-H···O9 1.65 Å	0.02
3	C1-C2-C4-C5 -77°; C2-C4-C5-O6 83°; C4-C5-O6-H17 -178°; C5-C7-C8-O9 0°; C7-C8-C10-N11 164°; hydrogen bond O6-H···O9 1.65 Å	0.93
4	C1-C2-C4-C5 78°; C2-C4-C5-O6 -78°; C4-C5-O6-H17 179°; C5-C7-C8-O9 0°; C7-C8-C10-N11 -21°; hydrogen bond O6-H···O9 1.62 Å	1.29
5	C1-C2-C4-C5 36°; C2-C4-C5-O6 62°; C4-C5-O6-H17 -179°; C5-C7-C8-O9 -1°; C7-C8-C10-N11 -20°; hydrogen bond O6-H···O9 1.64 Å	1.46

CC(=O)C/C(O)=C\C(=O)CN:

conformer	shape	ΔE (kcal/mol)
1	C1-C2-C4-C5 -151°; C2-C4-C5-O6 -39°; C4-C5-O6-H17 18°; C5-C7-C8-O9 1°; C7-C8-C10-N11 179°; hydrogen bond O6-H···O3 1.77 Å	0.00
2	C1-C2-C4-C5 179°; C2-C4-C5-O6 4°; C4-C5-O6-H17 -3°; C5-C7-C8-O9 -2°; C7-C8-C10-N11 180°; hydrogen bond O6-H···O3 1.70 Å	0.12
3	C1-C2-C4-C5 -162°; C2-C4-C5-O6 -23°; C4-C5-O6-H17 11°; C5-C7-C8-O9 3°; C7-C8-C10-N11 172°; hydrogen bond O6-H···O3 1.72 Å; hydrogen bond N11-H···O9 2.14 Å	0.63

O=C(N[C@@H]1CCCC[C@@H](F)C1)c1ccccn1:

conformer	shape	ΔE (kcal/mol)
1	O1-C2-N3-C4 -1°; C2-N3-C4-C5 -79°; O1-C2-C12-C13 -2°	0.00
2	O1-C2-N3-C4 0°; C2-N3-C4-C5 -156°; O1-C2-C12-C13 0°	0.88
3	O1-C2-N3-C4 2°; C2-N3-C4-C5 -156°; O1-C2-C12-C13 2°	0.99
4	O1-C2-N3-C4 -1°; C2-N3-C4-C5 59°; O1-C2-C12-C13 0°	1.15
5	O1-C2-N3-C4 3°; C2-N3-C4-C5 -153°; O1-C2-C12-C13 2°	1.37

O=C(O[C@@H]1CCCCc2cccnc2C1)c1nn[nH]n1:

conformer	shape	ΔE (kcal/mol)
1	O1-C2-O3-C4 8°; C2-O3-C4-C5 -160°; O1-C2-C16-N17 -177°	0.00
2	O1-C2-O3-C4 0°; C2-O3-C4-C5 -82°; O1-C2-C16-N17 177°	0.03
3	O1-C2-O3-C4 -1°; C2-O3-C4-C5 -81°; O1-C2-C16-N17 3°	0.38
4	O1-C2-O3-C4 0°; C2-O3-C4-C5 -154°; O1-C2-C16-N17 0°	0.89
5	O1-C2-O3-C4 -2°; C2-O3-C4-C5 -84°; O1-C2-C16-N17 -7°	1.83